# Computed conformers (isolated molecules, atoms numbered as in the SMILES, hydrogens last, machine-learned potential, ±0.004 eV)

## COCCN(C=O)CN(C)C

| conformer | shape | relative energy (eV) |
| --- | --- | --- |
| 1 | C1-O2-C3-C4 -74°; O2-C3-C4-N5 -56°; C3-C4-N5-C6 99°; C4-N5-C6-O7 1°; C4-N5-C8-N9 68° | 0.000 |
| 2 | C1-O2-C3-C4 -71°; O2-C3-C4-N5 -62°; C3-C4-N5-C6 -95°; C4-N5-C6-O7 2°; C4-N5-C8-N9 62° | 0.004 |
| 3 | C1-O2-C3-C4 -177°; O2-C3-C4-N5 66°; C3-C4-N5-C6 94°; C4-N5-C6-O7 178°; C4-N5-C8-N9 -69° | 0.036 |
| 4 | C1-O2-C3-C4 84°; O2-C3-C4-N5 -175°; C3-C4-N5-C6 83°; C4-N5-C6-O7 0°; C4-N5-C8-N9 67° | 0.058 |

## OC[C@@H]1C=C(CCl)C1

| conformer | shape | relative energy (eV) |
| --- | --- | --- |
| 1 | H9-O1-C2-C3 -51°; O1-C2-C3-C4 52°; C4-C5-C6-Cl7 118° | 0.000 |
| 2 | H9-O1-C2-C3 -63°; O1-C2-C3-C4 172°; C4-C5-C6-Cl7 -121° | 0.011 |
| 3 | H9-O1-C2-C3 178°; O1-C2-C3-C4 -71°; C4-C5-C6-Cl7 -119° | 0.013 |
| 4 | H9-O1-C2-C3 -179°; O1-C2-C3-C4 -70°; C4-C5-C6-Cl7 122° | 0.021 |
| 5 | H9-O1-C2-C3 50°; O1-C2-C3-C4 40°; C4-C5-C6-Cl7 -120° | 0.044 |